Conformers of CC(=O)c1snnc1Cl (computed, gas phase, atoms numbered as in the SMILES, hydrogens last, machine-learned potential, ±0.004 eV)

conformer: shape, energy above the lowest (eV)
- 1: C1-C2-C4-S5 179°, 0.000
- 2: C1-C2-C4-S5 0°, 0.084